Bonds broken and formed, calculated (isolated molecules, 298.15 K, bond dissociation enthalpies in kcal/mol, ±0.5 kcal/mol):

C=Cc1cc(CC)ccn1 + O -> C=C(O)c1cc(CC)ccn1 + [H][H]; broken C-H in C=Cc1cc(CC)ccn1 106.3, O-H in O 118.6; formed C-O in C=C(O)c1cc(CC)ccn1 110.1, H-H in [H][H] 104.1; ΔH 224.9 - 214.2 = 10.7 kcal/mol

COC(=O)CNC(=O)OCC(N)=O + Br -> COC(=O)CNC(=O)OCBr + NC=O; broken C-C in COC(=O)CNC(=O)OCC(N)=O 87.4, Br-H in Br 87.2; formed C-Br in COC(=O)CNC(=O)OCBr 67.8, C-H in NC=O 93.8; ΔH 174.6 - 161.6 = 13.0 kcal/mol

Cc1nccc(F)n1 + N -> NCc1nccc(F)n1 + [H][H]; broken C-H in Cc1nccc(F)n1 92.5, N-H in N 107.2; formed C-N in NCc1nccc(F)n1 76.1, H-H in [H][H] 104.1; ΔH 199.7 - 180.2 = 19.5 kcal/mol

O=C1C(F)CCC1C(F)(F)F + [H][H] -> F + O=C1C(F)CCC1C(F)F; broken F-C in O=C1C(F)CCC1C(F)(F)F 126.8, H-H in [H][H] 104.1; formed F-H in F 136.3, C-H in O=C1C(F)CCC1C(F)F 103.0; ΔH 230.9 - 239.3 = -8.4 kcal/mol